**Conformers (calculated, isolated molecules, atoms numbered as in the SMILES, hydrogens last, ±0.4 kJ/mol)**

**N[C@@H]1CC[C@H](c2ccccc2)C1=O**

{"conformer": "1", "shape": "H14-N1-C2-C3 -69°; C4-C5-C6-C7 117°", "energy_above_the_lowest_kj_per_mol": 0.0}
{"conformer": "2", "shape": "H14-N1-C2-C3 174°; C4-C5-C6-C7 -10°", "energy_above_the_lowest_kj_per_mol": 0.2}
{"conformer": "3", "shape": "H14-N1-C2-C3 160°; C4-C5-C6-C7 87°", "energy_above_the_lowest_kj_per_mol": 1.1}
{"conformer": "4", "shape": "H14-N1-C2-C3 -72°; C4-C5-C6-C7 -2°", "energy_above_the_lowest_kj_per_mol": 3.4}
{"conformer": "5", "shape": "H14-N1-C2-C3 54°; C4-C5-C6-C7 90°", "energy_above_the_lowest_kj_per_mol": 3.6}

**NC[C@@H]1CC[C@H](C(=O)O)C1=O**

{"conformer": "1", "shape": "H12-N1-C2-C3 -160°; N1-C2-C3-C4 63°; C5-C6-C7-O8 19°; C6-C7-O9-H22 12°; hydrogen bond O9-H···O11 1.89 Å", "energy_above_the_lowest_kj_per_mol": 0.0}
{"conformer": "2", "shape": "H12-N1-C2-C3 174°; N1-C2-C3-C4 -171°; C5-C6-C7-O8 18°; C6-C7-O9-H22 12°; hydrogen bond O9-H···O11 1.89 Å", "energy_above_the_lowest_kj_per_mol": 0.2}
{"conformer": "3", "shape": "H12-N1-C2-C3 -172°; N1-C2-C3-C4 -66°; C5-C6-C7-O8 16°; C6-C7-O9-H22 12°; hydrogen bond O9-H···O11 1.91 Å", "energy_above_the_lowest_kj_per_mol": 3.3}
{"conformer": "4", "shape": "H12-N1-C2-C3 84°; N1-C2-C3-C4 58°; C5-C6-C7-O8 28°; C6-C7-O9-H22 11°; hydrogen bond O9-H···O11 1.80 Å", "energy_above_the_lowest_kj_per_mol": 3.6}
{"conformer": "5", "shape": "H12-N1-C2-C3 -56°; N1-C2-C3-C4 -174°; C5-C6-C7-O8 17°; C6-C7-O9-H22 12°; hydrogen bond O9-H···O11 1.91 Å", "energy_above_the_lowest_kj_per_mol": 3.8}

**NC[C@@H]1CC[C@@H](C(F)F)C1=O**

{"conformer": "1", "shape": "H12-N1-C2-C3 80°; N1-C2-C3-C4 65°; C5-C6-C7-F8 53°", "energy_above_the_lowest_kj_per_mol": 0.0}
{"conformer": "2", "shape": "H12-N1-C2-C3 -64°; N1-C2-C3-C4 -169°; C5-C6-C7-F8 53°", "energy_above_the_lowest_kj_per_mol": 2.6}
{"conformer": "3", "shape": "H12-N1-C2-C3 65°; N1-C2-C3-C4 -174°; C5-C6-C7-F8 53°", "energy_above_the_lowest_kj_per_mol": 4.6}
{"conformer": "4", "shape": "H12-N1-C2-C3 -58°; N1-C2-C3-C4 63°; C5-C6-C7-F8 53°", "energy_above_the_lowest_kj_per_mol": 5.5}
{"conformer": "5", "shape": "H12-N1-C2-C3 69°; N1-C2-C3-C4 -66°; C5-C6-C7-F8 53°", "energy_above_the_lowest_kj_per_mol": 5.9}

**NC[C@@H]1CC[C@H](C(F)F)C1=O**

{"conformer": "1", "shape": "H12-N1-C2-C3 -173°; N1-C2-C3-C4 -67°; C5-C6-C7-F8 66°", "energy_above_the_lowest_kj_per_mol": 0.0}
{"conformer": "2", "shape": "H12-N1-C2-C3 -55°; N1-C2-C3-C4 -173°; C5-C6-C7-F8 -54°", "energy_above_the_lowest_kj_per_mol": 0.3}
{"conformer": "3", "shape": "H12-N1-C2-C3 172°; N1-C2-C3-C4 -65°; C5-C6-C7-F8 -53°", "energy_above_the_lowest_kj_per_mol": 0.4}
{"conformer": "4", "shape": "H12-N1-C2-C3 83°; N1-C2-C3-C4 67°; C5-C6-C7-F8 -178°", "energy_above_the_lowest_kj_per_mol": 2.0}
{"conformer": "5", "shape": "H12-N1-C2-C3 -169°; N1-C2-C3-C4 -69°; C5-C6-C7-F8 64°", "energy_above_the_lowest_kj_per_mol": 4.0}

**NC[C@@H]1CC[C@H](C2CCC2)C1=O**

{"conformer": "1", "shape": "H13-N1-C2-C3 -165°; N1-C2-C3-C4 66°; C5-C6-C7-C8 71°", "energy_above_the_lowest_kj_per_mol": 0.0}
{"conformer": "2", "shape": "H13-N1-C2-C3 -166°; N1-C2-C3-C4 64°; C5-C6-C7-C8 65°", "energy_above_the_lowest_kj_per_mol": 3.1}
{"conformer": "3", "shape": "H13-N1-C2-C3 66°; N1-C2-C3-C4 -174°; C5-C6-C7-C8 72°", "energy_above_the_lowest_kj_per_mol": 5.3}
{"conformer": "4", "shape": "H13-N1-C2-C3 -63°; N1-C2-C3-C4 -168°; C5-C6-C7-C8 -179°; hydrogen bond N1-H···O12 2.29 Å", "energy_above_the_lowest_kj_per_mol": 5.4}
{"conformer": "5", "shape": "H13-N1-C2-C3 -52°; N1-C2-C3-C4 -180°; C5-C6-C7-C8 50°", "energy_above_the_lowest_kj_per_mol": 5.7}

**NC[C@@H]1CC[C@@H](C=O)C1=O**

{"conformer": "1", "shape": "H11-N1-C2-C3 -162°; N1-C2-C3-C4 65°; C5-C6-C7-O8 -5°", "energy_above_the_lowest_kj_per_mol": 0.0}
{"conformer": "2", "shape": "H11-N1-C2-C3 177°; N1-C2-C3-C4 -169°; C5-C6-C7-O8 -6°", "energy_above_the_lowest_kj_per_mol": 2.0}
{"conformer": "3", "shape": "H11-N1-C2-C3 -54°; N1-C2-C3-C4 -174°; C5-C6-C7-O8 -4°", "energy_above_the_lowest_kj_per_mol": 4.3}
{"conformer": "4", "shape": "H11-N1-C2-C3 -58°; N1-C2-C3-C4 64°; C5-C6-C7-O8 -3°", "energy_above_the_lowest_kj_per_mol": 5.2}
{"conformer": "5", "shape": "H11-N1-C2-C3 69°; N1-C2-C3-C4 -67°; C5-C6-C7-O8 -5°", "energy_above_the_lowest_kj_per_mol": 5.6}